**Computed bonds broken and formed (isolated molecules, 298.15 K, bond dissociation enthalpies in kcal/mol, machine-learned potential, ±0.5 kcal/mol)**

CN(C)CC(=O)N(C)CCN + hydrogen bromide, Br -> NBr + CCN(C)C(=O)CN(C)C; broken N-C in CN(C)CC(=O)N(C)CCN 86.8, Br-H in hydrogen bromide, Br 87.2; formed N-Br in NBr 52.1, C-H in CCN(C)C(=O)CN(C)C 102.3; ΔH 174.0 - 154.4 = 19.6 kcal/mol

CN(C)CC(=O)N(C)CS + hydrogen peroxide, OO -> CN(C)CO + CN(CS)C(=O)O; broken C-C in CN(C)CC(=O)N(C)CS 78.3, O-O in hydrogen peroxide, OO 50.1; formed C-O in CN(C)CO 90.2, C-O in CN(CS)C(=O)O 108.8; ΔH 128.4 - 199.0 = -70.6 kcal/mol

CN(C)CC(=O)N(C)CS(C)(=O)=O + water, O -> CS(=O)(=O)O + CN(C)CC(=O)N(C)C; broken S-C in CN(C)CC(=O)N(C)CS(C)(=O)=O 65.6, O-H in water, O 118.6; formed S-O in CS(=O)(=O)O 90.4, C-H in CN(C)CC(=O)N(C)C 92.5; ΔH 184.2 - 182.9 = 1.3 kcal/mol

CN(C)CN(C)C(=O)CC#N + water, O -> N#CCC(=O)O + CNCN(C)C; broken C-N in CN(C)CN(C)C(=O)CC#N 94.3, O-H in water, O 118.6; formed C-O in N#CCC(=O)O 109.6, N-H in CNCN(C)C 94.4; ΔH 212.9 - 204.0 = 8.9 kcal/mol

CN(C)CN(C)C(=O)CC1CC1 + methane, C -> ethane, CC + CN(C)CNC(=O)CC1CC1; broken C-N in CN(C)CN(C)C(=O)CC1CC1 87.7, C-H in methane, C 104.7; formed C-C in ethane, CC 90.0, N-H in CN(C)CNC(=O)CC1CC1 107.8; ΔH 192.4 - 197.8 = -5.4 kcal/mol

CN(C)CN(C)C(=O)CC=O + chlorine, ClCl -> hydrogen chloride, Cl + CN(C)CN(CCl)C(=O)CC=O; broken H-C in CN(C)CN(C)C(=O)CC=O 93.5, Cl-Cl in chlorine, ClCl 57.8; formed H-Cl in hydrogen chloride, Cl 103.0, C-Cl in CN(C)CN(CCl)C(=O)CC=O 79.7; ΔH 151.3 - 182.7 = -31.4 kcal/mol

CN(C)CN(C)C(=O)CCO + water, O -> CN(C)CO + CNC(=O)CCO; broken C-N in CN(C)CN(C)C(=O)CCO 85.0, O-H in water, O 118.6; formed C-O in CN(C)CO 90.2, N-H in CNC(=O)CCO 107.8; ΔH 203.6 - 198.0 = 5.6 kcal/mol